## Reaction enthalpies from bond strengths (calculated, gas phase, 298.15 K, bond dissociation enthalpies in kcal/mol, machine-learned potential, ±0.5 kcal/mol)

C#CCNC(=O)OCC#C + hydrogen, [H][H] → aminomethylacetylene, C#CCN + C#CCOC=O: ΔH 4.8 kcal/mol
  broken: N-C in C#CCNC(=O)OCC#C 101.6, H-H in hydrogen, [H][H] 104.1
  formed: N-H in aminomethylacetylene, C#CCN 101.4, C-H in C#CCOC=O 99.5